# Conformers, computed (gas phase, atoms numbered as in the SMILES, hydrogens last, ±0.4 kJ/mol)

## C[Si](C)(C)CC(=O)[C@H](O)CCO

conformer: shape | energy above the lowest (kJ/mol)
- 1: C1-Si2-C5-C6 -171°; Si2-C5-C6-O7 -77°; C5-C6-C8-O9 -165°; C6-C8-O9-H25 -13°; C6-C8-C10-C11 176°; hydrogen bond O9-H···O7 1.95 Å; hydrogen bond O12-H···O9 1.98 Å | 0.00
- 2: C1-Si2-C5-C6 -55°; Si2-C5-C6-O7 -75°; C5-C6-C8-O9 -170°; C6-C8-O9-H25 -1°; C6-C8-C10-C11 58°; hydrogen bond O9-H···O7 1.94 Å | 4.21
- 3: C1-Si2-C5-C6 52°; Si2-C5-C6-O7 21°; C5-C6-C8-O9 -175°; C6-C8-O9-H25 4°; C6-C8-C10-C11 59°; hydrogen bond O9-H···O7 1.95 Å | 8.78
- 4: C1-Si2-C5-C6 -50°; Si2-C5-C6-O7 -76°; C5-C6-C8-O9 -165°; C6-C8-O9-H25 -10°; C6-C8-C10-C11 -176°; hydrogen bond O9-H···O7 1.97 Å | 9.89
- 5: C1-Si2-C5-C6 -50°; Si2-C5-C6-O7 -76°; C5-C6-C8-O9 -169°; C6-C8-O9-H25 -5°; C6-C8-C10-C11 56°; hydrogen bond O9-H···O7 1.97 Å | 11.03

## C[Si](C)(C)CC(=O)[C@H](O)CN

- 1: C1-Si2-C5-C6 69°; Si2-C5-C6-O7 -74°; C5-C6-C8-O9 -176°; C6-C8-O9-H24 2°; C6-C8-C10-N11 52°; hydrogen bond O9-H···O7 1.93 Å | 0.00
- 2: C1-Si2-C5-C6 -51°; Si2-C5-C6-O7 -77°; C5-C6-C8-O9 -166°; C6-C8-O9-H24 -8°; C6-C8-C10-N11 63°; hydrogen bond O9-H···O7 1.98 Å | 0.83
- 3: C1-Si2-C5-C6 168°; Si2-C5-C6-O7 83°; C5-C6-C8-O9 10°; C6-C8-O9-H24 -156°; C6-C8-C10-N11 174°; hydrogen bond O9-H···N11 2.12 Å | 4.42
- 4: C1-Si2-C5-C6 -54°; Si2-C5-C6-O7 -82°; C5-C6-C8-O9 -174°; C6-C8-O9-H24 -2°; C6-C8-C10-N11 -84°; hydrogen bond O9-H···O7 1.93 Å | 5.40
- 5: C1-Si2-C5-C6 33°; Si2-C5-C6-O7 -90°; C5-C6-C8-O9 -169°; C6-C8-O9-H24 -7°; C6-C8-C10-N11 175°; hydrogen bond O9-H···O7 1.96 Å | 5.67

## C[Si](C)(C)CC(=O)[C@H](O)S

- 1: C1-Si2-C5-C6 -54°; Si2-C5-C6-O7 -81°; C5-C6-C8-O9 -157°; C6-C8-O9-H23 -22°; C6-C8-S10-H24 51°; hydrogen bond O9-H···O7 2.03 Å | 0.00
- 2: C1-Si2-C5-C6 43°; Si2-C5-C6-O7 50°; C5-C6-C8-O9 -167°; C6-C8-O9-H23 -14°; C6-C8-S10-H24 57°; hydrogen bond O9-H···O7 1.98 Å | 4.09
- 3: C1-Si2-C5-C6 -55°; Si2-C5-C6-O7 -81°; C5-C6-C8-O9 -163°; C6-C8-O9-H23 -22°; C6-C8-S10-H24 -174°; hydrogen bond O9-H···O7 2.02 Å | 4.44
- 4: C1-Si2-C5-C6 50°; Si2-C5-C6-O7 57°; C5-C6-C8-O9 -171°; C6-C8-O9-H23 -15°; C6-C8-S10-H24 -169°; hydrogen bond O9-H···O7 1.99 Å | 7.68

## C[Si](C)(C)CC(=O)[C@H](O)c1ccc(F)cc1

- 1: C1-Si2-C5-C6 -58°; Si2-C5-C6-O7 -81°; C5-C6-C8-O9 -172°; C6-C8-O9-H29 -2°; C6-C8-C10-C11 -105°; hydrogen bond O9-H···O7 1.94 Å | 0.00
- 2: C1-Si2-C5-C6 163°; Si2-C5-C6-O7 -90°; C5-C6-C8-O9 -176°; C6-C8-O9-H29 1°; C6-C8-C10-C11 76°; hydrogen bond O9-H···O7 1.93 Å | 1.48
- 3: C1-Si2-C5-C6 158°; Si2-C5-C6-O7 -91°; C5-C6-C8-O9 -176°; C6-C8-O9-H29 2°; C6-C8-C10-C11 -103°; hydrogen bond O9-H···O7 1.93 Å | 1.66
- 4: C1-Si2-C5-C6 -82°; Si2-C5-C6-O7 -90°; C5-C6-C8-O9 -175°; C6-C8-O9-H29 0°; C6-C8-C10-C11 80°; hydrogen bond O9-H···O7 1.93 Å | 1.70